Calculated isomers (gas phase, 298.15 K)

C11H9N (±0.9 kJ/mol)

isomer: enthalpy above the lowest of these (kJ/mol)
- C#C/C=C/C=C\c1ccncc1: 12
- C#C/C=C\C=C/c1ccncc1: 12
- C#C/C=C/C=C/c1ccncc1: 2
- C#C/C=C\C=C\c1ccncc1: 0

C18H29N3O (±1.3 kJ/mol)

- C[C@@H](c1nncc(CO)c1C(C)(C)C)[C@@H]1CC[C@H]2CCN[C@@H]21: 51
- C[C@@H](c1nncc(CO)c1C(C)(C)C)[C@H]1CC[C@@H]2CCN[C@H]21: 37
- C[C@@H](c1nncc(CO)c1C(C)(C)C)[C@@H]1CC[C@@H]2CCN[C@H]21: 35
- C[C@@H](c1nncc(CO)c1C(C)(C)C)[C@@H]1CC[C@@H]2CCN[C@@H]21: 0

C6H11BO3S (±0.9 kJ/mol)

- C=C[C@@H](S/C=C\CO)B(O)O: 4
- C=C[C@@H](S/C=C/CO)B(O)O: 0

C20H26O4 (±1.4 kJ/mol)

- CCO[C@@H]1CCC[C@H](C#C[C@@H]2OCCC[C@@H]2Oc2ccccc2)O1: 23
- CCO[C@@H]1CCC[C@@H](C#C[C@H]2OCCC[C@H]2Oc2ccccc2)O1: 22
- CCO[C@@H]1CCC[C@@H](C#C[C@@H]2OCCC[C@H]2Oc2ccccc2)O1: 0

C10H21N (±0.9 kJ/mol)

- CC(C)(C)[C@@H]1CCC[C@@H]1CN: 19
- CC(C)(C)[C@@H]1CCC[C@H]1CN: 0

C11H9NO2S (±3 kJ/mol)

- CC#CC(=S)Cc1ccc([N+](=O)[O-])cc1: 524
- C#CCNS(=O)(=O)c1cccc(C#C)c1: 452
- O=[N+]([O-])c1ccc(Cc2ccccc2)s1: 356
- O=[N+]([O-])c1cscc1Cc1ccccc1: 347
- O=[N+]([O-])c1cccc(Cc2cccs2)c1: 342
- Nc1ccc(-c2ccc(C(=O)O)s2)cc1: 0

C9H16S (±0.8 kJ/mol)

- CC(C)[C@@H]1C[C@H]2CSC[C@@H]21: 71
- CC(C)[C@@H]1C[C@@H]2CSC[C@H]21: 61
- CC(C)[C@@H]1C[C@@H]2CSC[C@@H]21: 15
- CC(C)[C@@H]1C[C@H]2CSC[C@H]21: 0

C4H4FN3O2 (±0.8 kJ/mol)

- CO/N=C\c1nonc1F: 9
- CO/N=C/c1nonc1F: 0